## Calculated reaction energies (gas phase, 298.15 K, ±0.7 kcal/mol)

reaction	type	ΔH (kcal/mol)	ΔG (kcal/mol)
Cc1ccc(CC(=O)OP(=O)(O)O)cc1 + chlorine, ClCl = Cc1ccc(C(Cl)C(=O)OP(=O)(O)O)cc1 + hydrogen chloride, Cl	chlorination of a saturated carbon	-24.5	-23.8
Cc1ccc(CC(=O)OP(=O)(O)O)cc1 + methane, C = CCc1ccc(C)cc1 + O=COP(=O)(O)O	exchange of groups with methane	10.9	7.7
Cc1ccc(CC(=O)OP(=O)(O)O)cc1 + nitric acid, O[N+](=O)[O-] = Cc1ccc(CC(=O)OP(=O)(O)O)c([N+](=O)[O-])c1 + water, O	nitration of the aromatic ring with nitric acid	-28.0	-26.0
Cc1ccc(CC(=O)OP(=O)(O)O)cc1 + chlorine, ClCl = Cc1ccc(CC(=O)OP(=O)(O)O)cc1Cl + hydrogen chloride, Cl	chlorination of the aromatic ring	-29.8	-28.4
NC(=O)CC(=O)OP(=O)(O)O + chlorine, ClCl = NC(=O)C(Cl)C(=O)OP(=O)(O)O + hydrogen chloride, Cl	chlorination of a saturated carbon	-20.6	-20.7
NC(=O)CC(=O)OP(=O)(O)O + water, O = ammonia, N + O=C(O)CC(=O)OP(=O)(O)O	hydrolysis of the C(=O)-N bond	3.4	3.8
NC(=O)CC(=O)OP(=O)(O)O + methane, C = acetyl phosphate, CC(=O)OP(=O)(O)O + acetamide, CC(N)=O	exchange of groups with methane	2.1	-2.5
NC(=O)CC(=O)OP(=O)(O)O + water, O = NC(=O)CC(=O)O + phosphoric acid, O=P(O)(O)O	hydrolysis of the phosphate	-3.8	-6.1
NCC(=O)OP(=O)(O)O + chlorine, ClCl = NC(Cl)C(=O)OP(=O)(O)O + hydrogen chloride, Cl	chlorination of a saturated carbon	-29.2	-28.0
NCC(=O)OP(=O)(O)O + methane, C = acetyl phosphate, CC(=O)OP(=O)(O)O + methylamine, CN	exchange of groups with methane	4.2	2.2
NCC(=O)OP(=O)(O)O + water, O = glycine, NCC(=O)O + phosphoric acid, O=P(O)(O)O	hydrolysis of the phosphate	-3.9	-5.4
NCC(=O)OP(=O)(O)O + methane, C = ethylamine, CCN + O=COP(=O)(O)O	exchange of groups with methane	11.2	9.6
O=C(CC(F)(F)F)OP(=O)(O)O + water, O = O=C(O)CC(F)(F)F + phosphoric acid, O=P(O)(O)O	hydrolysis of the phosphate	-5.0	-6.7
O=C(CC(F)(F)F)OP(=O)(O)O + methane, C = CCC(=O)OP(=O)(O)O + fluoroform, FC(F)F	exchange of groups with methane	2.9	0.7
O=C(CC(F)(F)F)OP(=O)(O)O + chlorine, ClCl = O=C(OP(=O)(O)O)C(Cl)C(F)(F)F + hydrogen chloride, Cl	chlorination of a saturated carbon	-19.5	-18.6
O=C(CC(F)(F)F)OP(=O)(O)O + methane, C = acetyl phosphate, CC(=O)OP(=O)(O)O + CC(F)(F)F	exchange of groups with methane	-5.0	-7.1
O=C(CC(F)F)OP(=O)(O)O + chlorine, ClCl = O=C(CC(F)(F)Cl)OP(=O)(O)O + hydrogen chloride, Cl	chlorination of a saturated carbon	-27.2	-26.0
O=C(CC(F)F)OP(=O)(O)O + methane, C = acetyl phosphate, CC(=O)OP(=O)(O)O + CC(F)F	exchange of groups with methane	-1.7	-4.3
O=C(CC(F)F)OP(=O)(O)O + water, O = O=C(O)CC(F)F + phosphoric acid, O=P(O)(O)O	hydrolysis of the phosphate	-4.8	-6.4
O=C(CC(F)F)OP(=O)(O)O + chlorine, ClCl = O=C(OP(=O)(O)O)C(Cl)C(F)F + hydrogen chloride, Cl	chlorination of a saturated carbon	-21.5	-20.6
O=C(CC1CCC1)OP(=O)(O)O + chlorine, ClCl = O=C(CC1CC(Cl)C1)OP(=O)(O)O + hydrogen chloride, Cl	chlorination of a saturated carbon	-31.6	-30.9
O=C(CC1CCC1)OP(=O)(O)O + chlorine, ClCl = O=C(CC1(Cl)CCC1)OP(=O)(O)O + hydrogen chloride, Cl	chlorination of a saturated carbon	-31.4	-30.2
O=C(CC1CCC1)OP(=O)(O)O + hydrogen, [H][H] = CCC(C)CC(=O)OP(=O)(O)O	opening of the four-membered ring with hydrogen	-34.9	-27.6
O=C(CC1CCC1)OP(=O)(O)O + hydrogen, [H][H] = CCCCCC(=O)OP(=O)(O)O	opening of the four-membered ring with hydrogen	-33.3	-25.8